## Heats of reaction (calculated, isolated molecules, 298.15 K, from a machine-learned potential, ±3 kJ/mol)

reaction	type	ΔH (kJ/mol)	Gibbs energy of reaction (kJ/mol)
CNc1ccc[nH]1 + ClCl (chlorine) → CNc1ccc(Cl)[nH]1 + Cl (hydrogen chloride)	chlorination of the aromatic ring	-114	-113
CNc1ccc[nH]1 + ClCl (chlorine) → CNc1cc(Cl)c[nH]1 + Cl (hydrogen chloride)	chlorination of the aromatic ring	-116	-115
CNc1ccc[nH]1 + O[N+](=O)[O-] (nitric acid) → CNc1[nH]ccc1[N+](=O)[O-] + O (water)	nitration of the aromatic ring with nitric acid	-155	-149
CNc1ccc[nH]1 + ClCl (chlorine) → ClCNc1ccc[nH]1 + Cl (hydrogen chloride)	chlorination of a saturated carbon	-141	-138
CSc1cccc2cc(C(F)(F)F)[nH]c12 + ClCl (chlorine) → CSc1cc(Cl)cc2cc(C(F)(F)F)[nH]c12 + Cl (hydrogen chloride)	chlorination of the aromatic ring	-120	-118
CSc1cccc2cc(C(F)(F)F)[nH]c12 + C (methane) → CSc1cccc2cc(C)[nH]c12 + FC(F)F (fluoroform)	exchange of groups with methane	10	2
CSc1cccc2cc(C(F)(F)F)[nH]c12 + O[N+](=O)[O-] (nitric acid) → CSc1ccc([N+](=O)[O-])c2cc(C(F)(F)F)[nH]c12 + O (water)	nitration of the aromatic ring with nitric acid	-123	-117
CSc1cccc2cc(C(F)(F)F)[nH]c12 + OO (hydrogen peroxide) → CS(=O)c1cccc2cc(C(F)(F)F)[nH]c12 + O (water)	oxidation of the sulfur atom with hydrogen peroxide	-222	-213
COCN=CCC(C)C + C (methane) → CCC (propane) + CCC=NCOC	exchange of groups with methane	18	11
COCN=CCC(C)C + [H][H] (hydrogen) → COCNCCC(C)C	hydrogenation of the C=N bond	-91	-53
COCN=CCC(C)C + ClCl (chlorine) → COCN=CCC(C)CCl + Cl (hydrogen chloride)	chlorination of a saturated carbon	-123	-117
COCN=CCC(C)C + ClCl (chlorine) → COC(Cl)N=CCC(C)C + Cl (hydrogen chloride)	chlorination of a saturated carbon	-137	-134
N#Cc1cccc2ccc(C(=O)O)cc12 + CN (methylamine) → CNC(=O)c1ccc2cccc(C#N)c2c1 + O (water)	condensation of the acid with methylamine	-28	-25
N#Cc1cccc2ccc(C(=O)O)cc12 + O[N+](=O)[O-] (nitric acid) → N#Cc1cccc2c([N+](=O)[O-])cc(C(=O)O)cc12 + O (water)	nitration of the aromatic ring with nitric acid	-102	-96
N#Cc1cccc2ccc(C(=O)O)cc12 + C (methane) → Cc1ccc2cccc(C#N)c2c1 + O=CO (formic acid)	exchange of groups with methane	36	25
N#Cc1cccc2ccc(C(=O)O)cc12 + C (methane) → C#N (hydrogen cyanide) + Cc1cccc2ccc(C(=O)O)cc12	exchange of groups with methane	35	33